**Geometry (calculated, isolated molecules, Å, at the energy minimum)**

C=C[C@@H]1CO[C@H](N)C1, C6H11NO

19
C=C[C@@H]1CO[C@H](N)C1
C 0.9453 -2.5272 -1.5679
C 1.0101 -1.5381 -0.6780
C 0.0180 -0.4307 -0.5694
C 0.6197 0.9532 -0.8082
O -0.2637 1.8778 -0.1872
C -1.0896 1.1986 0.7827
N -1.0835 1.8253 2.0672
C -0.5642 -0.2280 0.8262
H 1.6963 -3.3027 -1.6052
H 0.1342 -2.5836 -2.2820
H 1.8368 -1.5074 0.0260
H -0.7927 -0.5933 -1.2834
H 0.7066 1.2031 -1.8642
H 1.6148 1.0145 -0.3529
H -2.1140 1.2317 0.4069
H -0.1390 1.8744 2.4272
H -1.4321 2.7713 1.9991
H 0.2331 -0.2931 1.5721
H -1.3363 -0.9457 1.0910

Rotational constants (GHz): 5.246, 1.187, 1.050

CC(=O)c1ncccc1S(=O)(=O)N[C@@H](c1csnn1)[C@@H]1CO1, C12H12N4O4S2

34
CC(=O)c1ncccc1S(=O)(=O)N[C@@H](c1csnn1)[C@@H]1CO1
C -3.2699 1.6877 -1.8990
C -1.9505 1.1927 -1.3941
O -1.0288 0.9244 -2.1365
C -1.8268 0.9863 0.0966
N -2.9422 0.5263 0.6666
C -2.9135 0.2124 1.9627
C -1.7893 0.3718 2.7590
C -0.6399 0.8915 2.1818
C -0.6480 1.1980 0.8275
S 0.8337 1.9012 0.1370
O 0.4300 3.0110 -0.6541
O 1.7515 2.0500 1.2223
N 1.4719 0.7810 -0.8570
C 2.2244 -0.3314 -0.2855
C 1.3787 -1.3078 0.4844
C 1.6879 -1.8803 1.6888
S 0.3984 -2.8589 2.1478
N -0.4909 -2.4905 0.7678
N 0.1539 -1.6796 0.0046
C 2.9900 -0.9732 -1.4236
C 2.4886 -2.1298 -2.1602
O 3.5173 -2.2663 -1.1666
H -3.2220 1.7886 -2.9781
H -4.0563 0.9964 -1.6047
H -3.4985 2.6482 -1.4372
H -3.8350 -0.1745 2.3763
H -1.8176 0.1097 3.8063
H 0.2575 1.0688 2.7562
H 0.7878 0.5346 -1.5714
H 2.9502 0.0979 0.4039
H 2.5845 -1.7510 2.2706
H 3.6679 -0.2910 -1.9237
H 2.8215 -2.2839 -3.1774
H 1.5334 -2.5603 -1.8911

Rotational constants (GHz): 0.341, 0.249, 0.201

CC(=O)c1ncccc1S(=O)(=O)N[C@@H](c1csnn1)[C@H]1CO1, C12H12N4O4S2

34
CC(=O)c1ncccc1S(=O)(=O)N[C@@H](c1csnn1)[C@H]1CO1
C -2.9903 2.7625 -0.4298
C -1.9975 1.6488 -0.4553
O -1.6296 1.0984 -1.4741
C -1.4697 1.1695 0.8772
N -2.4184 0.7644 1.7221
C -2.0304 0.2055 2.8730
C -0.7009 0.0495 3.2389
C 0.2846 0.5128 2.3776
C -0.1060 1.0789 1.1722
S 1.1297 1.7268 0.0763
O 2.3654 1.6732 0.7843
O 0.6010 2.9440 -0.4422
N 1.2615 0.7006 -1.1792
C 1.8720 -0.6157 -0.9719
C 0.9978 -1.5623 -0.1983
C -0.3232 -1.8526 -0.4301
S -0.8281 -2.9238 0.7630
N 0.6801 -2.9673 1.5029
N 1.5190 -2.2075 0.8870
C 2.2387 -1.1355 -2.3407
C 2.1697 -2.5498 -2.6880
O 1.1495 -1.6372 -3.1156
H -3.4240 2.8954 -1.4154
H -2.4633 3.6709 -0.1317
H -3.7549 2.5599 0.3171
H -2.8255 -0.1266 3.5269
H -0.4433 -0.4135 4.1796
H 1.3351 0.4438 2.6197
H 0.4049 0.6937 -1.7273
H 2.7860 -0.4621 -0.3987
H -0.9592 -1.4621 -1.2071
H 2.9144 -0.4898 -2.8890
H 2.8013 -2.9253 -3.4814
H 1.8536 -3.2674 -1.9419

Rotational constants (GHz): 0.339, 0.260, 0.210

CN([C@@H]1CCC[C@@H]2c3scnc3[C@@H]2C1)[C@H]1CCCO[C@H]1Br, C16H23BrN2OS

44
CN([C@@H]1CCC[C@@H]2c3scnc3[C@@H]2C1)[C@H]1CCCO[C@H]1Br
C -0.5072 0.8961 2.6770
N -0.4805 0.9696 1.2338
C -0.0692 -0.2368 0.5080
C -0.5208 -1.5296 1.1957
C -0.3626 -2.8014 0.3650
C 1.0824 -3.2014 0.0632
C 1.6559 -2.4784 -1.1399
C 3.1644 -2.5253 -1.3442
S 4.6771 -3.2566 -1.6502
C 5.3794 -1.6540 -1.6165
N 4.5671 -0.6522 -1.4038
C 3.3185 -1.1866 -1.2529
C 1.8488 -0.8988 -1.0305
C 1.4497 -0.2176 0.2652
C -1.4113 1.9015 0.6532
C -1.0977 2.2992 -0.7820
C -2.0064 3.4614 -1.1749
C -3.4605 3.0991 -0.9468
O -3.7008 2.6602 0.3943
C -2.9154 1.6060 0.7961
Br -3.4409 -0.0627 -0.1897
H -0.5550 1.9079 3.0816
H -1.3466 0.3249 3.0953
H 0.4139 0.4419 3.0406
H -0.5592 -0.2052 -0.4667
H 0.0389 -1.6544 2.1273
H -1.5718 -1.4274 1.4654
H -0.8429 -3.6131 0.9140
H -0.9176 -2.6975 -0.5731
H 1.1313 -4.2738 -0.1380
H 1.7106 -3.0222 0.9395
H 1.0918 -2.7487 -2.0351
H 6.4423 -1.5409 -1.7621
H 1.3761 -0.3866 -1.8728
H 1.7719 0.8230 0.2111
H 1.9813 -0.6682 1.1083
H -1.3151 2.8171 1.2537
H -1.2678 1.4601 -1.4586
H -0.0467 2.5800 -0.8525
H -1.8693 3.7243 -2.2247
H -1.7561 4.3418 -0.5794
H -3.7715 2.3042 -1.6295
H -4.1169 3.9542 -1.0820
H -3.1915 1.3667 1.8178

Rotational constants (GHz): 0.503, 0.112, 0.104

CN([C@@H]1CCC[C@@H]2c3scnc3[C@H]2C1)[C@@H]1CCCO[C@@H]1Br, C16H23BrN2OS

44
CN([C@@H]1CCC[C@@H]2c3scnc3[C@H]2C1)[C@@H]1CCCO[C@@H]1Br
C 0.8838 -2.3826 0.8248
N 0.4046 -1.0493 1.1660
C -0.5077 -0.5021 0.1476
C -1.7903 -1.3604 0.0818
C -3.0916 -0.5655 -0.1244
C -3.3330 0.0268 -1.5182
C -2.1093 0.7917 -1.9628
C -1.9084 1.3605 -3.3618
S -2.2053 2.4007 -4.6815
C -0.7395 1.7840 -5.4095
N -0.0743 0.8809 -4.7369
C -0.7654 0.6679 -3.5787
C -0.8796 -0.1408 -2.2999
C 0.1715 -0.2359 -1.2177
C 1.5078 -0.1632 1.5103
C 2.3386 -0.7183 2.6644
C 3.4400 0.2626 3.0485
C 2.8514 1.6243 3.3346
O 2.0815 2.0880 2.2235
C 1.0522 1.2618 1.8429
Br -0.3884 1.2300 3.2278
H 0.0683 -2.9606 0.3995
H 1.7119 -2.3774 0.1014
H 1.2179 -2.9036 1.7181
H -0.8438 0.4567 0.5416
H -1.7116 -2.1512 -0.6681
H -1.8674 -1.8520 1.0523
H -3.1053 0.2454 0.6098
H -3.9308 -1.2172 0.1247
H -4.2126 0.6728 -1.4861
H -3.5417 -0.7667 -2.2407
H -1.8346 1.5324 -1.2070
H -0.4368 2.1499 -6.3783
H -1.2550 -1.1396 -2.5282
H 0.7492 0.6909 -1.1686
H 0.8749 -1.0361 -1.4560
H 2.1884 -0.0188 0.6495
H 2.7849 -1.6683 2.3796
H 1.6723 -0.9022 3.5100
H 4.1626 0.3493 2.2341
H 3.9769 -0.0939 3.9283
H 2.2074 1.5948 4.2172
H 3.6164 2.3817 3.4804
H 0.5700 1.7528 1.0058

Rotational constants (GHz): 0.414, 0.118, 0.114

OB(O)CC(O)O, C2H7BO4

14
OB(O)CC(O)O
O 0.5277 -1.9119 0.6228
B 1.1857 -0.7307 0.4915
O 2.4716 -0.6367 0.9307
C 0.5354 0.5490 -0.1798
C -0.9639 0.6687 -0.0333
O -1.5334 -0.5283 -0.5517
O -1.5086 1.7832 -0.6799
H -0.3586 -1.8427 0.2472
H 2.7842 -1.4765 1.2743
H 0.9989 1.4558 0.2061
H 0.7620 0.5095 -1.2520
H -1.2564 0.7885 1.0111
H -2.4880 -0.4307 -0.5129
H -1.1568 1.8026 -1.5742

Rotational constants (GHz): 5.250, 1.563, 1.249